# Bond lengths and angles of NC(=O)C/C(=N\O)C1CCC1 (computed, isolated molecules, atoms numbered as in the SMILES, hydrogens last)

| bond | length (Å) |
| --- | --- |
| N1-C2 | 1.354 |
| C2=O3 | 1.216 |
| C2-C4 | 1.527 |
| C4-C5 | 1.504 |
| C5=N6 | 1.281 |
| N6-O7 | 1.419 |
| C5-C8 | 1.492 |
| C8-C9 | 1.550 |
| C9-C10 | 1.544 |
| C10-C11 | 1.544 |
| C11-C8 | 1.550 |

| angle | value (degrees) |
| --- | --- |
| N1-C2-O3 | 123.4 |
| N1-C2-C4 | 114.6 |
| O3-C2-C4 | 122.0 |
| C2-C4-C5 | 112.2 |
| C4-C5-N6 | 124.3 |
| C4-C5-C8 | 120.1 |
| N6-C5-C8 | 115.6 |
| C5-N6-O7 | 111.8 |
| C5-C8-C9 | 119.4 |
| C5-C8-C11 | 119.6 |
| C9-C8-C11 | 87.8 |
| C8-C9-C10 | 88.1 |
| C9-C10-C11 | 88.2 |
| C10-C11-C8 | 88.1 |